**Geometry and vibrations of C#C/C=C\O, C4H4O (computed, isolated molecules, Å, at the energy minimum)**

9
C#C/C=C\O
C -0.119 -1.342 -0.234
H -0.256 -2.294 -0.723
C 0.030 1.049 -0.204
C 0.198 2.047 0.458
H -0.329 -0.175 -1.962
O 0.089 -1.468 1.090
H 0.203 -0.584 1.461
C -0.157 -0.177 -0.898
H 0.340 2.943 1.010

Harmonic vibrations (cm^-1): 136, 276, 402, 508, 588, 608, 675, 737, 737, 953, 963, 1100, 1233, 1380, 1424, 1675, 2150, 3221, 3239, 3462, 3739
Zero-point energy: 1.810 eV
Entropy at 298.15 K (vibrations below 60 cm^-1 counted as 60): 301.3 J/(mol K)
Rotational constants (GHz): 12.671, 3.747, 2.892